Geometry (computed, gas phase, Å, at the energy minimum):

26
C13H12O
H 0.85 -3.24 -0.67
C 0.76 -2.44 0.09
H -2.39 0.09 -1.41
H 3.73 -0.19 -3.95
H -0.60 -1.20 -2.18
H 0.89 -0.34 0.37
C -0.53 -0.77 -1.19
C -2.45 2.62 1.75
O 0.64 -2.70 1.26
H 4.83 -0.29 -2.58
C 2.85 -0.85 -2.15
C -1.35 0.85 2.95
C -1.68 0.66 0.56
H -2.94 3.59 1.74
C 0.78 -1.02 -0.47
C -1.96 2.10 2.94
C 3.98 -0.77 -3.06
H -2.07 2.66 3.86
C 1.91 -0.90 -1.39
H -0.98 0.43 3.87
H 4.29 -1.76 -3.39
C -2.32 1.90 0.57
H -2.71 2.31 -0.35
C -1.56 -0.05 -0.73
H -0.76 -0.85 1.79
C -1.21 0.13 1.76

Structure: CC#C[C@H](C=O)/C=C\c1ccccc1